Calculated enthalpies of homolysis (gas phase, 298.15 K, some bonds left out, ±0.6 kcal/mol)

CCC=CC=Nc1ccc([N+](=O)[O-])cc1:

bond: radicals formed | enthalpy of homolysis (kcal/mol)
- C-C: methyl radical, [CH3] + [CH2]C=CC=Nc1ccc([N+](=O)[O-])cc1 | 69.7
- C-C: ethyl radical, [CH2]C + [CH]=CC=Nc1ccc([N+](=O)[O-])cc1 | 102.2
- C-C: [CH]=CCC + [CH]=Nc1ccc([N+](=O)[O-])cc1 | 107.1
- C-N: CCC=CC=[N] + O=[N+]([O-])c1cc[c]cc1 | 93.0
- C-H: [CH2]CC=CC=Nc1ccc([N+](=O)[O-])cc1 + hydrogen atom, [H] | 102.2
- C-H: C[CH]C=CC=Nc1ccc([N+](=O)[O-])cc1 + hydrogen atom, [H] | 79.1
- C-H: CC[C]=CC=Nc1ccc([N+](=O)[O-])cc1 + hydrogen atom, [H] | 108.6
- C-H: CCC=[C]C=Nc1ccc([N+](=O)[O-])cc1 + hydrogen atom, [H] | 103.9
- C-H: CCC=C[C]=Nc1ccc([N+](=O)[O-])cc1 + hydrogen atom, [H] | 98.6
- C-H: CCC=CC=Nc1[c]cc([N+](=O)[O-])cc1 + hydrogen atom, [H] | 112.6
- C-H: CCC=CC=Nc1c[c]c([N+](=O)[O-])cc1 + hydrogen atom, [H] | 114.2

OB(O)C1(N=Nc2ccccc2)CCO1:

- B-O: hydroxyl radical, [OH] + O[B]C1(N=Nc2ccccc2)CCO1 | 151.7
- C-B: O[B]O + c1ccc(N=N[C]2CCO2)cc1 | 72.4
- C-N: OB(O)[C]1CCO1 + [N]=Nc1ccccc1 | 45.7
- C-N: [N]=NC1(B(O)O)CCO1 + phenyl radical, [c]1ccccc1 | 70.0
- O-H: [O]B(O)C1(N=Nc2ccccc2)CCO1 + hydrogen atom, [H] | 113.7
- C-H: OB(O)C1(N=Nc2[c]cccc2)CCO1 + hydrogen atom, [H] | 114.8
- C-H: OB(O)C1(N=Nc2c[c]ccc2)CCO1 + hydrogen atom, [H] | 112.7
- C-H: OB(O)C1(N=Nc2cc[c]cc2)CCO1 + hydrogen atom, [H] | 113.2
- C-H: OB(O)C1(N=Nc2ccccc2)[CH]CO1 + hydrogen atom, [H] | 101.6
- C-H: OB(O)C1(N=Nc2ccccc2)C[CH]O1 + hydrogen atom, [H] | 96.3

COc1ccc2c(OC(C)=O)c[nH]c2c1:

- C-O: methyl radical, [CH3] + CC(=O)Oc1c[nH]c2cc([O])ccc12 | 60.2
- C-O: methoxy radical, C[O] + CC(=O)Oc1c[nH]c2c[c]ccc12 | 101.4
- C-O: COc1ccc2[c]c[nH]c2c1 + CC([O])=O | 104.9
- C-O: COc1ccc2c([O])c[nH]c2c1 + acetyl radical, C[C]=O | 66.5
- C-C: COc1ccc2c(O[C]=O)c[nH]c2c1 + methyl radical, [CH3] | 94.7
- C-H: [CH2]Oc1ccc2c(OC(C)=O)c[nH]c2c1 + hydrogen atom, [H] | 97.3
- C-H: COc1[c]cc2c(OC(C)=O)c[nH]c2c1 + hydrogen atom, [H] | 113.5
- C-H: COc1c[c]c2c(OC(C)=O)c[nH]c2c1 + hydrogen atom, [H] | 113.8
- C-H: [CH2]C(=O)Oc1c[nH]c2cc(OC)ccc12 + hydrogen atom, [H] | 97.8
- C-H: COc1ccc2c(OC(C)=O)[c][nH]c2c1 + hydrogen atom, [H] | 120.2
- N-H: COc1ccc2c(c1)[N]C=C2OC(C)=O + hydrogen atom, [H] | 86.9
- C-H: COc1[c]c2[nH]cc(OC(C)=O)c2cc1 + hydrogen atom, [H] | 114.0

NCCC1CCC1:

- C-N: amino radical, [NH2] + [CH2]CC1CCC1 | 85.3
- C-C: [CH2]N + [CH2]C1CCC1 | 81.0
- C-C: [CH2]CN + [CH]1CCC1 | 90.2
- N-H: [NH]CCC1CCC1 + hydrogen atom, [H] | 99.2
- C-H: N[CH]CC1CCC1 + hydrogen atom, [H] | 91.9
- C-H: NC[CH]C1CCC1 + hydrogen atom, [H] | 98.5
- C-H: NCC[C]1CCC1 + hydrogen atom, [H] | 97.8
- C-H: NCCC1[CH]CC1 + hydrogen atom, [H] | 100.4
- C-H: NCCC1C[CH]C1 + hydrogen atom, [H] | 100.0

COC(=O)CN(C=O)CC=O:

- C-O: methyl radical, [CH3] + [O]C(=O)CN(C=O)CC=O | 89.6
- C-O: methoxy radical, C[O] + O=[C]CN(C=O)CC=O | 100.9
- C-C: CO[C]=O + [CH2]N(C=O)CC=O | 86.7
- C-N: [CH2]C(=O)OC + O=CC[N]C=O | 89.2
- C-N: COC(=O)C[N]CC=O + formyl radical, [CH]=O | 95.3
- C-N: COC(=O)C[N]C=O + [CH2]C=O | 86.4
- C-C: [CH2]N(C=O)CC(=O)OC + formyl radical, [CH]=O | 76.7
- C-H: [CH2]OC(=O)CN(C=O)CC=O + hydrogen atom, [H] | 100.2
- C-H: COC(=O)[CH]N(C=O)CC=O + hydrogen atom, [H] | 85.8
- C-H: COC(=O)CN([C]=O)CC=O + hydrogen atom, [H] | 95.0
- C-H: COC(=O)CN([CH]C=O)C=O + hydrogen atom, [H] | 81.2
- C-H: COC(=O)CN(C=O)C[C]=O + hydrogen atom, [H] | 89.8

COC1CCN(OC(C)=O)C1:

- C-O: methyl radical, [CH3] + CC(=O)ON1CCC([O])C1 | 82.7
- C-O: methoxy radical, C[O] + CC(=O)ON1C[CH]CC1 | 84.6
- N-O: COC1CC[N]C1 + CC([O])=O | 51.7
- C-O: COC1CCN([O])C1 + acetyl radical, C[C]=O | 64.5
- C-C: COC1CCN(O[C]=O)C1 + methyl radical, [CH3] | 91.7
- C-H: [CH2]OC1CCN(OC(C)=O)C1 + hydrogen atom, [H] | 96.3
- C-H: CO[C]1CCN(OC(C)=O)C1 + hydrogen atom, [H] | 95.0
- C-H: COC1[CH]CN(OC(C)=O)C1 + hydrogen atom, [H] | 100.4
- C-H: COC1C[CH]N(OC(C)=O)C1 + hydrogen atom, [H] | 93.6
- C-H: [CH2]C(=O)ON1CCC(OC)C1 + hydrogen atom, [H] | 98.4
- C-H: COC1[CH]N(OC(C)=O)CC1 + hydrogen atom, [H] | 92.4

O=C(O)C=C=CCC(F)(F)F:

- C-O: O=[C]C=C=CCC(F)(F)F + hydroxyl radical, [OH] | 108.9
- C-C: O=[C]O + [CH]=C=CCC(F)(F)F | 82.4
- C-C: [CH]=C=CC(=O)O + [CH2]C(F)(F)F | 80.7
- C-C: [CH2]C=C=CC(=O)O + F[C](F)F | 87.5
- C-F: O=C(O)C=C=CC[C](F)F + fluorine atom, [F] | 127.7
- C-H: O=C(O)[C]=C=CCC(F)(F)F + hydrogen atom, [H] | 93.5
- C-H: O=C(O)C=C=[C]CC(F)(F)F + hydrogen atom, [H] | 88.3
- C-H: O=C(O)C=C=C[CH]C(F)(F)F + hydrogen atom, [H] | 91.4

COC(C)=NCc1ccc(C#N)cc1:

- C-O: methyl radical, [CH3] + CC([O])=NCc1ccc(C#N)cc1 | 73.1
- C-O: methoxy radical, C[O] + C[C]=NCc1ccc(C#N)cc1 | 97.2
- C-C: CO[C]=NCc1ccc(C#N)cc1 + methyl radical, [CH3] | 95.9
- C-N: COC(C)=[N] + [CH2]c1ccc(C#N)cc1 | 67.5
- C-C: [CH2]N=C(C)OC + N#Cc1cc[c]cc1 | 92.9
- C-C: COC(C)=NCc1cc[c]cc1 + [C]#N | 135.0
- C-H: [CH2]OC(C)=NCc1ccc(C#N)cc1 + hydrogen atom, [H] | 99.4
- C-H: [CH2]C(=NCc1ccc(C#N)cc1)OC + hydrogen atom, [H] | 95.8
- C-H: COC(C)=N[CH]c1ccc(C#N)cc1 + hydrogen atom, [H] | 76.7
- C-H: COC(C)=NCc1[c]cc(C#N)cc1 + hydrogen atom, [H] | 112.9
- C-H: COC(C)=NCc1c[c]c(C#N)cc1 + hydrogen atom, [H] | 114.3